# Calculated isomers of C9H11NO3 (isolated molecules, 298.15 K, ±0.02 eV)

isomer: ΔH relative to the lowest isomer listed (eV)
- COc1cccc(NC(=O)CO)c1: 0.537
- COCC(=O)Nc1cccc(O)c1: 0.476
- O=C(CCO)Nc1cccc(O)c1: 0.000
- O=C(O)CNc1cccc(CO)c1: 0.138
- COc1cccc(NCC(=O)O)c1: 0.398